Reaction thermochemistry, computed (isolated molecules, 298.15 K, ±0.8 kcal/mol)

reaction: ΔH (kcal/mol), Gibbs energy of reaction (kcal/mol), log10 K
- CSCC(=O)SCc1ccc(Cl)cc1 + OO (hydrogen peroxide) = CS(=O)CC(=O)SCc1ccc(Cl)cc1 + O (water): -50.9, -48.9, 35.9